Geometry and vibrations, computed (isolated molecules, Å, at the energy minimum)

Cc1ccc(/C=C\C=N\c2ccc(C)cc2)cc1, C17H17N:

Vibrational wavenumbers, cm⁻¹: 20, 23, 24, 31, 44, 78, 84, 138, 166, 208, 248, 270, 297, 332, 341, 383, 409, 418, 422, 450, 493, 515, 551, 569, 640, 651, 670, 720, 728, 757, 780, 786, 834, 836, 846, 857, 864, 867, 957, 970, 981, 987, 997, 1006, 1010, 1018, 1035, 1039, 1064, 1064, 1113, 1127, 1134, 1191, 1204, 1212, 1238, 1245, 1246, 1255, 1310, 1321, 1334, 1343, 1363, 1418, 1418, 1430, 1438, 1452, 1496, 1496, 1500, 1502, 1544, 1552, 1608, 1617, 1639, 1655, 1662, 1678, 3037, 3039, 3067, 3103, 3106, 3126, 3129, 3152, 3168, 3169, 3172, 3172, 3185, 3187, 3190, 3195, 3200
Zero-point energy: 763 kJ/mol
Entropy at 298.15 K (vibrations below 60 cm^-1 counted as 60): 556.8 J/(mol K)
Rotational constants (GHz): 0.757, 0.171, 0.147

35
Cc1ccc(/C=C\C=N\c2ccc(C)cc2)cc1 C17H17N
H 4.4516 -3.7126 2.2508
C -2.7390 0.3496 -1.8261
H -0.0820 5.7698 -0.0823
H -3.5877 0.4256 -2.4967
H 1.0022 -4.2439 3.5222
C 1.0827 -3.6888 2.5962
C 0.1407 5.3197 -1.0483
H -1.6269 1.2968 0.4984
C -1.2942 -1.2004 -0.5222
H 3.7966 -2.8717 3.6510
H 1.2157 5.1398 -1.0881
H -2.3004 2.2809 -3.6106
H 3.3851 -2.3439 0.5265
C -2.0079 1.6022 -1.5956
C -0.7906 3.1459 -0.1788
C -2.4613 -0.8668 -1.3184
H -0.3955 3.3966 0.7973
C -1.1791 3.7066 -2.4706
C -0.6212 4.0391 -1.2370
C -0.0680 -3.3784 1.8862
C 2.4165 -2.6191 0.9240
H -3.1164 -1.6974 -1.5457
C -1.4745 1.9498 -0.3497
H -1.0416 -3.6866 2.2406
C 1.2693 -2.2851 0.2136
C 2.3441 -3.3133 2.1302
H -1.0789 4.3931 -3.3015
H 3.4817 -4.5888 3.4361
N -1.1854 -2.3595 0.0143
H 1.3499 -1.7719 -0.7352
C 0.0123 -2.6503 0.6987
C -1.8694 2.5147 -2.6455
H -0.5098 -0.4485 -0.4155
H -0.1052 6.0397 -1.8264
C 3.5868 -3.6426 2.9080

CC(=O)C[SiH2]C1CC1, C6H12OSi:

Vibrational wavenumbers, cm⁻¹: 36, 63, 86, 124, 140, 159, 237, 304, 377, 506, 526, 581, 628, 677, 729, 783, 810, 832, 848, 880, 887, 930, 960, 973, 1028, 1040, 1069, 1092, 1132, 1135, 1160, 1206, 1217, 1264, 1321, 1392, 1448, 1474, 1481, 1487, 1514, 1759, 2238, 2250, 3041, 3052, 3112, 3117, 3136, 3142, 3146, 3162, 3223, 3237
Zero-point energy: 432 kJ/mol
Entropy at 298.15 K (vibrations below 60 cm^-1 counted as 60): 417.1 J/(mol K)
Rotational constants (GHz): 2.521, 1.146, 0.958

20
CC(=O)C[SiH2]C1CC1 C6H12OSi
H -0.2378 -2.5624 0.0541
H -0.3694 1.7999 -2.2932
H 2.5531 0.5666 1.9045
C -1.3815 -1.6483 -1.6060
Si -0.5510 1.0668 -1.0223
O -0.3795 1.3283 2.3561
C 0.5166 1.1131 1.5669
C 0.6006 1.8422 0.2545
C -0.8282 -1.7014 -0.2207
H -2.3549 -1.2005 -1.7440
H -1.1641 -2.4721 -2.2680
H 1.3640 -0.4463 2.7603
H -1.4241 -1.2869 0.5804
H 1.6185 1.8382 -0.1383
C 1.5800 0.0786 1.8351
H 0.2748 2.8726 0.3985
H 1.6261 -0.6266 1.0046
C -0.2286 -0.7379 -1.2299
H 0.7319 -1.0377 -1.6319
H -1.9464 1.2139 -0.5606

C=CC[C@@H]1CC[C@@H](P(C)C)[C@@H]1Oc1cnnc(OC(F)(F)F)n1, C14H19F3N3O2P:

Vibrational wavenumbers, cm⁻¹: 12, 28, 31, 38, 50, 61, 79, 82, 95, 122, 137, 150, 170, 180, 190, 203, 211, 217, 230, 257, 276, 298, 342, 355, 362, 384, 426, 436, 456, 485, 532, 542, 581, 624, 626, 649, 684, 690, 697, 716, 723, 730, 797, 799, 816, 826, 847, 880, 896, 902, 910, 913, 932, 933, 938, 944, 958, 967, 1003, 1015, 1020, 1032, 1066, 1097, 1101, 1112, 1122, 1126, 1189, 1220, 1226, 1236, 1240, 1254, 1266, 1267, 1283, 1296, 1303, 1318, 1324, 1334, 1346, 1348, 1368, 1371, 1400, 1406, 1408, 1458, 1459, 1467, 1475, 1479, 1486, 1490, 1494, 1510, 1601, 1609, 1693, 3020, 3025, 3028, 3033, 3038, 3044, 3052, 3087, 3102, 3112, 3113, 3114, 3115, 3132, 3136, 3139, 3143, 3215, 3233
Zero-point energy: 859 kJ/mol
Entropy at 298.15 K (vibrations below 60 cm^-1 counted as 60): 673.9 J/(mol K)
Rotational constants (GHz): 0.328, 0.151, 0.123

42
C=CC[C@@H]1CC[C@@H](P(C)C)[C@@H]1Oc1cnnc(OC(F)(F)F)n1 C14H19F3N3O2P
H -0.5551 -4.1122 2.7499
C 0.6103 1.4377 1.9235
H 2.7578 -1.1087 2.0659
O 1.0642 0.9261 -0.3520
H -2.0511 -1.5179 0.0225
N 1.1247 0.7097 -3.8863
C 0.1791 -3.3786 2.4187
F -3.2475 -2.3128 -4.2476
C -0.8058 3.3211 1.0691
H -0.1172 1.2217 2.7140
C -0.6241 -0.4447 -3.0402
C 0.7196 -0.8872 1.2579
H 1.0966 -1.4658 0.4113
C 1.4493 1.0194 -2.6574
F -2.4900 -0.5332 -5.1738
H 2.7346 1.2609 1.6569
N 0.0360 -0.0602 -4.1020
H -2.3980 -3.0405 0.8465
H 0.7026 -3.7740 1.5465
N -0.3793 -0.1887 -1.7523
C -1.0499 3.7725 -0.1605
H 0.7980 3.4965 2.4637
H 0.8918 -3.2316 3.2282
H 1.3012 3.1468 0.8149
C 0.2582 0.4945 0.7831
O -1.7321 -1.2268 -3.1877
H -2.0489 4.0330 -0.4781
C -1.6011 -2.3651 0.5358
H -0.7861 0.5384 0.4823
C -2.1633 -1.5801 -4.4373
H 1.5127 -0.9713 3.2927
H 2.3225 1.6367 -2.5085
F -1.2765 -2.3090 -5.0914
H 2.2611 1.2822 3.3547
C 0.5471 2.9199 1.5697
H -0.9472 -2.8850 -0.1663
C 1.9780 0.9223 2.3668
C 1.8260 -0.6040 2.3131
H -0.2490 3.9018 -0.8780
C 0.6774 0.5625 -1.5588
P -0.6928 -1.8090 2.0287
H -1.6335 3.2025 1.7616